**Calculated deprotonation enthalpies (gas phase, 298.15 K, machine-learned potential, ±0.5 kcal/mol)**

CS(=O)(=O)C1COC(C(=O)N=[N+]=[N-])C1

{"ion_formed": "CS(=O)(=O)C1CO[C-](C(=O)N=[N+]=[N-])C1", "atom": "C", "deprotonation_enthalpy_kcal_per_mol": 347.1}
{"ion_formed": "CS(=O)(=O)[C-]1COC(C(=O)N=[N+]=[N-])C1", "atom": "C", "deprotonation_enthalpy_kcal_per_mol": 354.2}
{"ion_formed": "[CH2-]S(=O)(=O)C1COC(C(=O)N=[N+]=[N-])C1", "atom": "C", "deprotonation_enthalpy_kcal_per_mol": 357.7}

CS(=O)(=O)C1COC(C(N)=O)C1

{"ion_formed": "CS(=O)(=O)C1COC(C([NH-])=O)C1", "atom": "N", "deprotonation_enthalpy_kcal_per_mol": 345.9}
{"ion_formed": "[CH2-]S(=O)(=O)C1COC(C(N)=O)C1", "atom": "C", "deprotonation_enthalpy_kcal_per_mol": 353.9}
{"ion_formed": "CS(=O)(=O)[C-]1COC(C(N)=O)C1", "atom": "C", "deprotonation_enthalpy_kcal_per_mol": 356.6}
{"ion_formed": "CS(=O)(=O)C1CO[C-](C(N)=O)C1", "atom": "C", "deprotonation_enthalpy_kcal_per_mol": 361.4}

CS(=O)(=O)C1COC(C=O)C1

{"ion_formed": "CS(=O)(=O)C1CO[C-](C=O)C1", "atom": "C", "deprotonation_enthalpy_kcal_per_mol": 349.9}
{"ion_formed": "CS(=O)(=O)[C-]1COC(C=O)C1", "atom": "C", "deprotonation_enthalpy_kcal_per_mol": 355.9}
{"ion_formed": "[CH2-]S(=O)(=O)C1COC(C=O)C1", "atom": "C", "deprotonation_enthalpy_kcal_per_mol": 356.0}

CS(=O)(=O)C1COC(CN)C1

{"ion_formed": "CS(=O)(=O)[C-]1COC(CN)C1", "atom": "C", "deprotonation_enthalpy_kcal_per_mol": 363.2}

CS(=O)(=O)C1COC(CO)C1

{"ion_formed": "CS(=O)(=O)C1COC(C[O-])C1", "atom": "O", "deprotonation_enthalpy_kcal_per_mol": 356.9}
{"ion_formed": "[CH2-]S(=O)(=O)C1COC(CO)C1", "atom": "C", "deprotonation_enthalpy_kcal_per_mol": 360.2}
{"ion_formed": "CS(=O)(=O)[C-]1COC(CO)C1", "atom": "C", "deprotonation_enthalpy_kcal_per_mol": 361.8}

CS(=O)(=O)C1COC(Cl)C1

{"ion_formed": "CS(=O)(=O)[C-]1COC(Cl)C1", "atom": "C", "deprotonation_enthalpy_kcal_per_mol": 355.9}
{"ion_formed": "[CH2-]S(=O)(=O)C1COC(Cl)C1", "atom": "C", "deprotonation_enthalpy_kcal_per_mol": 357.1}

CS(=O)(=O)C1COC(N)C1

{"ion_formed": "[CH2-]S(=O)(=O)C1COC(N)C1", "atom": "C", "deprotonation_enthalpy_kcal_per_mol": 362.0}
{"ion_formed": "CS(=O)(=O)[C-]1COC(N)C1", "atom": "C", "deprotonation_enthalpy_kcal_per_mol": 362.8}

CS(=O)(=O)C1COC(O)C1

{"ion_formed": "CS(=O)(=O)C1COC([O-])C1", "atom": "O", "deprotonation_enthalpy_kcal_per_mol": 349.0}
{"ion_formed": "[CH2-]S(=O)(=O)C1COC(O)C1", "atom": "C", "deprotonation_enthalpy_kcal_per_mol": 354.7}
{"ion_formed": "CS(=O)(=O)[C-]1COC(O)C1", "atom": "C", "deprotonation_enthalpy_kcal_per_mol": 359.0}

CS(=O)(=O)C1COC(S(C)(=O)=O)C1

{"ion_formed": "CS(=O)(=O)[C-]1COC(S(C)(=O)=O)C1", "atom": "C", "deprotonation_enthalpy_kcal_per_mol": 353.9}
{"ion_formed": "[CH2-]S(=O)(=O)C1CC(S(C)(=O)=O)CO1", "atom": "C", "deprotonation_enthalpy_kcal_per_mol": 354.5}
{"ion_formed": "[CH2-]S(=O)(=O)C1COC(S(C)(=O)=O)C1", "atom": "C", "deprotonation_enthalpy_kcal_per_mol": 356.2}
{"ion_formed": "CS(=O)(=O)[C-]1CC(S(C)(=O)=O)CO1", "atom": "C", "deprotonation_enthalpy_kcal_per_mol": 359.6}

CS(=O)(=O)C1COC(S)C1

{"ion_formed": "CS(=O)(=O)C1COC([S-])C1", "atom": "S", "deprotonation_enthalpy_kcal_per_mol": 336.9}
{"ion_formed": "CS(=O)(=O)[C-]1COC(S)C1", "atom": "C", "deprotonation_enthalpy_kcal_per_mol": 358.6}
{"ion_formed": "[CH2-]S(=O)(=O)C1COC(S)C1", "atom": "C", "deprotonation_enthalpy_kcal_per_mol": 359.1}

CS(=O)(=O)C1COC(c2ccccc2)C1

{"ion_formed": "[CH2-]S(=O)(=O)C1COC(c2ccccc2)C1", "atom": "C", "deprotonation_enthalpy_kcal_per_mol": 360.4}
{"ion_formed": "CS(=O)(=O)[C-]1COC(c2ccccc2)C1", "atom": "C", "deprotonation_enthalpy_kcal_per_mol": 360.6}

CS(=O)(=O)OC1CC(CO)CO1

{"ion_formed": "[CH2-]S(=O)(=O)OC1CC(CO)CO1", "atom": "C", "deprotonation_enthalpy_kcal_per_mol": 355.2}
{"ion_formed": "CS(=O)(=O)OC1CC(C[O-])CO1", "atom": "O", "deprotonation_enthalpy_kcal_per_mol": 359.7}